## Calculated conformers (isolated molecules, atoms numbered as in the SMILES, hydrogens last, from a machine-learned potential, ±0.4 kJ/mol)

### N#CCC[C@H](O)[C@H](O)c1ccncc1

{"conformer": "1", "shape": "C2-C3-C4-C5 -58°; C3-C4-C5-O6 -60°; C4-C5-O6-H20 157°; C4-C5-C7-O8 63°; C5-C7-O8-H22 45°; hydrogen bond O8-H···O6 2.24 Å", "relative_energy_kj_per_mol": 0.00}
{"conformer": "2", "shape": "C2-C3-C4-C5 -65°; C3-C4-C5-O6 -63°; C4-C5-O6-H20 -179°; C4-C5-C7-O8 175°; C5-C7-O8-H22 -176°", "relative_energy_kj_per_mol": 0.72}
{"conformer": "3", "shape": "C2-C3-C4-C5 79°; C3-C4-C5-O6 62°; C4-C5-O6-H20 174°; C4-C5-C7-O8 -56°; C5-C7-O8-H22 104°", "relative_energy_kj_per_mol": 1.80}
{"conformer": "4", "shape": "C2-C3-C4-C5 54°; C3-C4-C5-O6 -160°; C4-C5-O6-H20 61°; C4-C5-C7-O8 62°; C5-C7-O8-H22 51°; hydrogen bond O8-H···O6 2.20 Å", "relative_energy_kj_per_mol": 4.64}
{"conformer": "5", "shape": "C2-C3-C4-C5 -64°; C3-C4-C5-O6 -62°; C4-C5-O6-H20 -172°; C4-C5-C7-O8 175°; C5-C7-O8-H22 75°; hydrogen bond O6-H···O8 2.27 Å", "relative_energy_kj_per_mol": 6.19}

### N#CCC[C@H](O)[C@@H](O)c1ccncc1

{"conformer": "1", "shape": "C2-C3-C4-C5 74°; C3-C4-C5-O6 48°; C4-C5-O6-H20 -172°; C4-C5-C7-O8 176°; C5-C7-O8-H22 -173°; hydrogen bond O6-H···O8 2.13 Å", "relative_energy_kj_per_mol": 0.00}
{"conformer": "2", "shape": "C2-C3-C4-C5 -63°; C3-C4-C5-O6 -59°; C4-C5-O6-H20 -174°; C4-C5-C7-O8 177°; C5-C7-O8-H22 -178°", "relative_energy_kj_per_mol": 1.13}
{"conformer": "3", "shape": "C2-C3-C4-C5 -180°; C3-C4-C5-O6 -57°; C4-C5-O6-H20 -170°; C4-C5-C7-O8 176°; C5-C7-O8-H22 -174°; hydrogen bond O6-H···O8 2.18 Å", "relative_energy_kj_per_mol": 2.80}
{"conformer": "4", "shape": "C2-C3-C4-C5 -50°; C3-C4-C5-O6 -50°; C4-C5-O6-H20 95°; C4-C5-C7-O8 178°; C5-C7-O8-H22 -48°; hydrogen bond O8-H···O6 2.19 Å", "relative_energy_kj_per_mol": 6.62}
{"conformer": "5", "shape": "C2-C3-C4-C5 -176°; C3-C4-C5-O6 57°; C4-C5-O6-H20 -175°; C4-C5-C7-O8 179°; C5-C7-O8-H22 -174°; hydrogen bond O6-H···O8 2.20 Å", "relative_energy_kj_per_mol": 7.07}